**Geometry (computed, isolated molecules, Å, at the energy minimum)**

CC(=O)Oc1scc2ccc(S)cc12, C10H8O2S2:

Rotational constants (GHz): 0.767, 0.409, 0.283

22
CC(=O)Oc1scc2ccc(S)cc12 C10H8O2S2
C 3.8581 1.1688 -0.5664
C 2.7559 0.3906 0.0785
O 2.5244 0.2962 1.2455
O 2.0011 -0.2348 -0.8929
C 0.9212 -0.9570 -0.4478
S 1.0400 -2.6377 -0.1800
C -0.5980 -2.7585 0.2619
C -1.2268 -1.5298 0.2121
C -2.5858 -1.2111 0.5143
C -3.0142 0.0750 0.4025
C -2.1194 1.1288 0.0059
S -2.7283 2.7750 -0.1931
C -0.8126 0.8695 -0.2860
C -0.3439 -0.4744 -0.2010
H 3.4350 1.8949 -1.2573
H 4.4388 1.6699 0.1991
H 4.4909 0.4956 -1.1407
H -1.0201 -3.7120 0.5290
H -3.2659 -1.9931 0.8227
H -4.0455 0.3239 0.6102
H -3.5680 2.7542 0.8478
H -0.1370 1.6663 -0.5640

CC(=O)S[C@H](c1ccccc1)[C@H](O)C(=O)N[C@]1(C)CNC[C@H](C)C1, C18H26N2O3S:

Rotational constants (GHz): 0.431, 0.106, 0.098

50
CC(=O)S[C@H](c1ccccc1)[C@H](O)C(=O)N[C@]1(C)CNC[C@H](C)C1 C18H26N2O3S
C -3.5883 2.3032 2.2449
C -2.2156 2.6897 1.7609
O -1.5241 3.5124 2.3051
S -1.7057 1.7860 0.3155
C -0.0401 2.4861 0.1432
C -0.0117 3.7993 -0.5965
C 0.8552 4.7994 -0.1554
C 0.9668 5.9966 -0.8518
C 0.2133 6.2089 -2.0018
C -0.6578 5.2209 -2.4451
C -0.7730 4.0237 -1.7444
C 0.8743 1.4559 -0.5296
O 0.4407 1.1065 -1.8310
C 0.9711 0.2071 0.3432
O 1.3517 0.3201 1.4989
N 0.6180 -0.9411 -0.2582
C 0.5411 -2.2461 0.4022
C -0.4717 -2.1780 1.5427
C 1.9388 -2.6507 0.9095
N 2.0347 -4.0314 1.3533
C 1.5766 -4.9736 0.3438
C 0.1763 -4.6930 -0.2000
C -0.1733 -5.6517 -1.3279
C 0.1060 -3.2448 -0.6718
H -3.4718 1.6838 3.1333
H -4.1283 3.2048 2.5225
H -4.1436 1.7464 1.4941
H 0.3241 2.6302 1.1598
H 1.4309 4.6410 0.7472
H 1.6346 6.7664 -0.4917
H 0.2958 7.1415 -2.5413
H -1.2579 5.3838 -3.3294
H -1.4825 3.2740 -2.0707
H 1.8791 1.8879 -0.5612
H 0.4262 1.9066 -2.3642
H 0.3011 -0.8592 -1.2108
H -0.5259 -3.1262 2.0756
H -1.4631 -1.9528 1.1483
H -0.1882 -1.3977 2.2456
H 2.2401 -1.9880 1.7176
H 2.6441 -2.5123 0.0846
H 1.5199 -4.1605 2.2139
H 2.2859 -4.9339 -0.4908
H 1.6266 -5.9817 0.7577
H -0.5411 -4.8361 0.6138
H -0.1351 -6.6874 -0.9899
H 0.5317 -5.5423 -2.1541
H -1.1742 -5.4591 -1.7144
H 0.7740 -3.1336 -1.5346
H -0.9058 -3.0008 -1.0103